Conformers of CC[C@@]1(CN)[C@@H](Br)S[C@H]2[C@@H](N(C)CCO)OCO[C@@H]21, computed (gas phase, atoms numbered as in the SMILES, hydrogens last, from a machine-learned potential, ±0.4 kJ/mol)

conformer: shape, relative energy (kJ/mol)
1: C1-C2-C3-C4 -57°; C2-C3-C4-N5 -49°; C3-C4-N5-H27 178°; C9-C10-N11-C12 -41°; C10-N11-C13-C14 -66°; S8 on C9 equatorial; N11 on C10 axial; C3 on C19 equatorial; hydrogen bond N5-H···O18 2.22 Å; hydrogen bond O15-H···O16 1.89 Å, 0.0
2: C1-C2-C3-C4 -57°; C2-C3-C4-N5 -49°; C3-C4-N5-H27 179°; C9-C10-N11-C12 -55°; C10-N11-C13-C14 -107°; S8 on C9 equatorial; N11 on C10 axial; C3 on C19 equatorial; hydrogen bond N5-H···O18 2.21 Å; hydrogen bond O15-H···N11 2.26 Å, 0.9
3: C1-C2-C3-C4 50°; C2-C3-C4-N5 56°; C3-C4-N5-H27 -76°; C9-C10-N11-C12 65°; C10-N11-C13-C14 78°; hydrogen bond O15-H···N11 2.24 Å, 4.0
4: C1-C2-C3-C4 -57°; C2-C3-C4-N5 -49°; C3-C4-N5-H27 -59°; C9-C10-N11-C12 -167°; C10-N11-C13-C14 -165°; hydrogen bond N5-H···O18 2.22 Å; hydrogen bond O15-H···N11 2.23 Å, 5.1
5: C1-C2-C3-C4 -60°; C2-C3-C4-N5 81°; C3-C4-N5-H27 155°; C9-C10-N11-C12 -61°; C10-N11-C13-C14 -149°; S8 on C9 equatorial; N11 on C10 axial; C3 on C19 equatorial, 10.3